Bonds broken and formed, calculated (gas phase, 298.15 K, bond dissociation enthalpies in kcal/mol, machine-learned potential, ±0.5 kcal/mol)

OCCc1nccnn1 + hydrogen chloride, Cl -> OCCc1nncc(Cl)n1 + hydrogen, [H][H]
Broken: C-H in OCCc1nccnn1 105.1, Cl-H in hydrogen chloride, Cl 103.0
Formed: C-Cl in OCCc1nncc(Cl)n1 90.1, H-H in hydrogen, [H][H] 104.1
ΔH = 208.1 - 194.2 = 13.9 kcal/mol

OCCc1nccs1 + hydrogen, [H][H] -> ethanol, CCO + c1cscn1
Broken: C-C in OCCc1nccs1 107.0, H-H in hydrogen, [H][H] 104.1
Formed: C-H in ethanol, CCO 101.9, C-H in c1cscn1 111.7
ΔH = 211.1 - 213.6 = -2.5 kcal/mol